# Computed bond lengths and angles (isolated molecules, atoms numbered as in the SMILES, hydrogens last)

## C/C=C(/NC)O/N=C/c1nc(C(=O)NC(F)F)co1

bond: length (Å)
C1-C2: 1.497
C2=C3: 1.337
C3-N4: 1.382
N4-C5: 1.447
C3-O6: 1.393
O6-N7: 1.378
N7=C8: 1.278
C8-C9: 1.447
C9:N10: 1.297
N10:C11: 1.387
C11-C12: 1.475
C12=O13: 1.214
C12-N14: 1.367
N14-C15: 1.405
C15-F16: 1.355
C15-F17: 1.355
C11:C18: 1.353
C18:O19: 1.357
O19:C9: 1.354

angle: value (degrees)
C1-C2-C3: 124.8
C2-C3-N4: 127.8
C2-C3-O6: 117.7
N4-C3-O6: 114.3
C3-N4-C5: 117.0
C3-O6-N7: 112.0
O6-N7-C8: 110.4
N7-C8-C9: 119.2
C8-C9-N10: 125.9
C8-C9-O19: 119.9
N10-C9-O19: 114.2
C9-N10-C11: 104.1
N10-C11-C12: 123.3
N10-C11-C18: 109.1

## C/C=C(/NC)O/N=C\c1nc(C(=O)NC(F)F)co1

bond: length (Å)
C1-C2: 1.497
C2=C3: 1.337
C3-N4: 1.382
N4-C5: 1.447
C3-O6: 1.392
O6-N7: 1.378
N7=C8: 1.282
C8-C9: 1.451
C9:N10: 1.300
N10:C11: 1.382
C11-C12: 1.476
C12=O13: 1.214
C12-N14: 1.367
N14-C15: 1.405
C15-F16: 1.355
C15-F17: 1.355
C11:C18: 1.355
C18:O19: 1.355
O19:C9: 1.355

angle: value (degrees)
C1-C2-C3: 124.4
C2-C3-N4: 128.0
C2-C3-O6: 117.4
N4-C3-O6: 114.3
C3-N4-C5: 117.0
C3-O6-N7: 111.9
O6-N7-C8: 112.7
N7-C8-C9: 130.3
C8-C9-N10: 123.5
C8-C9-O19: 122.8
N10-C9-O19: 113.8
C9-N10-C11: 104.4
N10-C11-C12: 123.3
N10-C11-C18: 109.1

## C/C=C(\NC)O/N=C/c1nc(C(=O)NC(F)F)co1

bond: length (Å)
C1-C2: 1.494
C2=C3: 1.333
C3-N4: 1.391
N4-C5: 1.462
C3-O6: 1.399
O6-N7: 1.389
N7=C8: 1.278
C8-C9: 1.448
C9:N10: 1.297
N10:C11: 1.387
C11-C12: 1.475
C12=O13: 1.214
C12-N14: 1.367
N14-C15: 1.405
C15-F16: 1.355
C15-F17: 1.355
C11:C18: 1.353
C18:O19: 1.357
O19:C9: 1.354

angle: value (degrees)
C1-C2-C3: 123.3
C2-C3-N4: 126.5
C2-C3-O6: 117.0
N4-C3-O6: 116.4
C3-N4-C5: 116.0
C3-O6-N7: 110.8
O6-N7-C8: 109.9
N7-C8-C9: 119.5
C8-C9-N10: 125.8
C8-C9-O19: 120.0
N10-C9-O19: 114.2
C9-N10-C11: 104.1
N10-C11-C12: 123.3
N10-C11-C18: 109.1

## C/C=C(\NC)O/N=C\c1nc(C(=O)NC(F)F)co1

bond: length (Å)
C1-C2: 1.498
C2=C3: 1.334
C3-N4: 1.387
N4-C5: 1.460
C3-O6: 1.392
O6-N7: 1.375
N7=C8: 1.282
C8-C9: 1.452
C9:N10: 1.300
N10:C11: 1.382
C11-C12: 1.475
C12=O13: 1.214
C12-N14: 1.367
N14-C15: 1.404
C15-F16: 1.355
C15-F17: 1.355
C11:C18: 1.354
C18:O19: 1.354
O19:C9: 1.355

angle: value (degrees)
C1-C2-C3: 123.7
C2-C3-N4: 128.1
C2-C3-O6: 124.3
N4-C3-O6: 107.4
C3-N4-C5: 117.1
C3-O6-N7: 112.8
O6-N7-C8: 112.3
N7-C8-C9: 130.6
C8-C9-N10: 123.5
C8-C9-O19: 122.8
N10-C9-O19: 113.7
C9-N10-C11: 104.4
N10-C11-C12: 123.2
N10-C11-C18: 109.0